Bond lengths and angles, calculated (isolated molecules, atoms numbered as in the SMILES, hydrogens last):

C=COB(OB(O)O)[C@H]1OCN[C@@]2(OC3CC3)CCCN[C@H]12

bond: length (Å)
C1=C2: 1.328
C2-O3: 1.366
O3-B4: 1.367
B4-O5: 1.351
O5-B6: 1.379
B6-O7: 1.359
B6-O8: 1.360
B4-C9: 1.604
C9-O10: 1.450
O10-C11: 1.437
C11-N12: 1.433
N12-C13: 1.464
C13-O14: 1.413
O14-C15: 1.402
C15-C16: 1.486
C16-C17: 1.513
C13-C18: 1.520
C18-C19: 1.526
C19-C20: 1.521
C20-N21: 1.461
N21-C22: 1.448
C22-C9: 1.522
C22-C13: 1.538
C17-C15: 1.499
C1-H23: 1.080
C1-H24: 1.078
C2-H25: 1.082
O7-H26: 0.958
O8-H27: 0.969
C9-H28: 1.097
C11-H29: 1.091
C11-H30: 1.086
N12-H31: 1.012
C15-H32: 1.081
C16-H33: 1.079
C16-H34: 1.079
C17-H35: 1.080
C17-H36: 1.078
C18-H37: 1.094
C18-H38: 1.090
C19-H39: 1.090
C19-H40: 1.089
C20-H41: 1.089
C20-H42: 1.102
N21-H43: 1.013
C22-H44: 1.103

angle: value (degrees)
C1-C2-O3: 121.9
C2-O3-B4: 125.5
O3-B4-O5: 114.6
O3-B4-C9: 125.3
O5-B4-C9: 120.2
B4-O5-B6: 131.2
O5-B6-O7: 116.3
O5-B6-O8: 123.4
O7-B6-O8: 120.3
B4-C9-O10: 105.8
B4-C9-C22: 119.0
O10-C9-C22: 108.7
C9-O10-C11: 110.8
O10-C11-N12: 114.3

Cc1nnnn1/C(=N\OCOc1ncncn1)[C@H](F)OB(O)O

bond: length (Å)
C1-C2: 1.481
C2:N3: 1.313
N3:N4: 1.361
N4:N5: 1.283
N5:N6: 1.361
N6-C7: 1.413
C7=N8: 1.275
N8-O9: 1.389
O9-C10: 1.404
C10-O11: 1.409
O11-C12: 1.344
C12:N13: 1.328
N13:C14: 1.327
C14:N15: 1.334
N15:C16: 1.327
C16:N17: 1.333
C7-C18: 1.500
C18-F19: 1.381
C18-O20: 1.371
O20-B21: 1.381
B21-O22: 1.356
B21-O23: 1.354
N6:C2: 1.348
N17:C12: 1.325
C1-H24: 1.085
C1-H25: 1.089
C1-H26: 1.088
C10-H27: 1.085
C10-H28: 1.084
C14-H29: 1.082
C16-H30: 1.081
C18-H31: 1.087
O22-H32: 0.958
O23-H33: 0.959

angle: value (degrees)
C1-C2-N3: 127.4
C1-C2-N6: 124.6
N3-C2-N6: 107.9
C2-N3-N4: 106.2
N3-N4-N5: 111.6
N4-N5-N6: 105.7
N5-N6-C7: 120.9
N5-N6-C2: 108.5
C7-N6-C2: 129.8
N6-C7-N8: 123.0
N6-C7-C18: 118.6
N8-C7-C18: 118.4
C7-N8-O9: 110.9
N8-O9-C10: 109.4

CO[C@](O)(COC(C)=O)Cc1ccccc1

bond: length (Å)
C1-O2: 1.418
O2-C3: 1.413
C3-O4: 1.397
C3-C5: 1.530
C5-O6: 1.428
O6-C7: 1.340
C7-C8: 1.496
C7=O9: 1.210
C3-C10: 1.532
C10-C11: 1.505
C11:C12: 1.393
C12:C13: 1.391
C13:C14: 1.390
C14:C15: 1.392
C15:C16: 1.390
C16:C11: 1.396
C1-H17: 1.086
C1-H18: 1.089
C1-H19: 1.091
O4-H20: 0.966
C5-H21: 1.088
C5-H22: 1.086
C8-H23: 1.088
C8-H24: 1.084
C8-H25: 1.089
C10-H26: 1.091
C10-H27: 1.091
C12-H28: 1.083
C13-H29: 1.081
C14-H30: 1.081
C15-H31: 1.081
C16-H32: 1.081

angle: value (degrees)
C1-O2-C3: 115.4
O2-C3-O4: 111.8
O2-C3-C5: 100.9
O2-C3-C10: 111.0
O4-C3-C5: 112.2
O4-C3-C10: 106.8
C5-C3-C10: 114.2
C3-C5-O6: 113.6
C5-O6-C7: 117.0
O6-C7-C8: 110.7
O6-C7-O9: 123.9
C8-C7-O9: 125.4
C3-C10-C11: 114.8
C10-C11-C12: 120.4

COC(=O)C/N=C/CC1CC1

bond: length (Å)
C1-O2: 1.432
O2-C3: 1.341
C3=O4: 1.202
C3-C5: 1.514
C5-N6: 1.446
N6=C7: 1.268
C7-C8: 1.494
C8-C9: 1.509
C9-C10: 1.499
C10-C11: 1.505
C11-C9: 1.503
C1-H12: 1.084
C1-H13: 1.086
C1-H14: 1.087
C5-H15: 1.098
C5-H16: 1.087
C7-H17: 1.097
C8-H18: 1.089
C8-H19: 1.094
C9-H20: 1.082
C10-H21: 1.079
C10-H22: 1.080
C11-H23: 1.081
C11-H24: 1.079

angle: value (degrees)
C1-O2-C3: 114.3
O2-C3-O4: 124.0
O2-C3-C5: 110.9
O4-C3-C5: 125.0
C3-C5-N6: 110.0
C5-N6-C7: 116.5
N6-C7-C8: 121.9
C7-C8-C9: 110.5
C8-C9-C10: 119.4
C8-C9-C11: 119.2
C10-C9-C11: 60.2
C9-C10-C11: 60.0
C10-C11-C9: 59.8

COC(=O)C/N=C\CC1CC1

bond: length (Å)
C1-O2: 1.433
O2-C3: 1.341
C3=O4: 1.203
C3-C5: 1.514
C5-N6: 1.450
N6=C7: 1.272
C7-C8: 1.506
C8-C9: 1.508
C9-C10: 1.500
C10-C11: 1.506
C11-C9: 1.502
C1-H12: 1.083
C1-H13: 1.086
C1-H14: 1.087
C5-H15: 1.095
C5-H16: 1.087
C7-H17: 1.090
C8-H18: 1.089
C8-H19: 1.095
C9-H20: 1.082
C10-H21: 1.080
C10-H22: 1.079
C11-H23: 1.080
C11-H24: 1.079

angle: value (degrees)
C1-O2-C3: 114.4
O2-C3-O4: 123.8
O2-C3-C5: 110.5
O4-C3-C5: 125.7
C3-C5-N6: 112.1
C5-N6-C7: 118.4
N6-C7-C8: 129.4
C7-C8-C9: 110.8
C8-C9-C10: 119.4
C8-C9-C11: 118.3
C10-C9-C11: 60.2
C9-C10-C11: 59.9
C10-C11-C9: 59.9

COC(=O)[C@H]1CCN(CO)C(=O)C1

bond: length (Å)
C1-O2: 1.433
O2-C3: 1.342
C3=O4: 1.204
C3-C5: 1.509
C5-C6: 1.528
C6-C7: 1.514
C7-N8: 1.459
N8-C9: 1.451
C9-O10: 1.403
N8-C11: 1.366
C11=O12: 1.224
C11-C13: 1.510
C13-C5: 1.520
C1-H14: 1.083
C1-H15: 1.087
C1-H16: 1.087
C5-H17: 1.092
C6-H18: 1.089
C6-H19: 1.092
C7-H20: 1.095
C7-H21: 1.090
C9-H22: 1.088
C9-H23: 1.087
O10-H24: 0.963
C13-H25: 1.092
C13-H26: 1.087

angle: value (degrees)
C1-O2-C3: 114.4
O2-C3-O4: 123.6
O2-C3-C5: 111.0
O4-C3-C5: 125.4
C3-C5-C6: 109.6
C3-C5-C13: 111.1
C6-C5-C13: 108.9
C5-C6-C7: 109.8
C6-C7-N8: 112.1
C7-N8-C9: 117.2
C7-N8-C11: 123.2
C9-N8-C11: 114.9
N8-C9-O10: 112.9
N8-C11-O12: 120.8